# Isomers (calculated, isolated molecules, 298.15 K)

## C13H14O2 (±1 kJ/mol)

{"isomer": "C=C/C=C(\\OC)C(=O)Cc1ccccc1", "enthalpy_above_the_lowest_of_these_kj_per_mol": 1.9}
{"isomer": "C=C/C=C(/OC)C(=O)Cc1ccccc1", "enthalpy_above_the_lowest_of_these_kj_per_mol": 0.0}

## C7H14N2O3 (±0.9 kJ/mol)

{"isomer": "C[C@H]1[C@@H](O)CNC[C@]1(C)[N+](=O)[O-]", "enthalpy_above_the_lowest_of_these_kj_per_mol": 3.1}
{"isomer": "C[C@H]1[C@@H](O)CNC[C@@]1(C)[N+](=O)[O-]", "enthalpy_above_the_lowest_of_these_kj_per_mol": 2.1}
{"isomer": "C[C@H]1[C@H](O)CNC[C@@]1(C)[N+](=O)[O-]", "enthalpy_above_the_lowest_of_these_kj_per_mol": 2.5}
{"isomer": "C[C@H]1[C@H](O)CNC[C@]1(C)[N+](=O)[O-]", "enthalpy_above_the_lowest_of_these_kj_per_mol": 0.0}

## C8H7N7O2 (±3 kJ/mol)

{"isomer": "N#C[C@H](Nc1cnc(C(N)=O)[nH]1)c1cnon1", "enthalpy_above_the_lowest_of_these_kj_per_mol": 32.9}
{"isomer": "O=C(Nc1nnc[nH]1)c1nccnc1/C=N/O", "enthalpy_above_the_lowest_of_these_kj_per_mol": 0.0}

## C7H11NO3 (±2 kJ/mol)

{"isomer": "CC(C)COC(=O)OCC#N", "enthalpy_above_the_lowest_of_these_kj_per_mol": 0.0}
{"isomer": "C=CC/C=N/OC(=O)COC", "enthalpy_above_the_lowest_of_these_kj_per_mol": 261.1}
{"isomer": "CC#C[C@H](NCOC)C(=O)O", "enthalpy_above_the_lowest_of_these_kj_per_mol": 171.6}

## C6H8F3NO3 (±1 kJ/mol)

{"isomer": "CO/C(CC(=O)O)=N/CC(F)(F)F", "enthalpy_above_the_lowest_of_these_kj_per_mol": 0.0}
{"isomer": "CO/C(CC(=O)O)=N\\CC(F)(F)F", "enthalpy_above_the_lowest_of_these_kj_per_mol": 9.3}

## C6H9FO2 (±0.8 kJ/mol)

{"isomer": "CC(=O)C/C=C\\[C@H](O)F", "enthalpy_above_the_lowest_of_these_kj_per_mol": 0.0}
{"isomer": "CC(=O)C/C=C/[C@H](O)F", "enthalpy_above_the_lowest_of_these_kj_per_mol": 5.7}

## C10H11NO3S (±1 kJ/mol)

{"isomer": "COc1ccc(/C=N\\OC(=O)CS)cc1", "enthalpy_above_the_lowest_of_these_kj_per_mol": 7.1}
{"isomer": "COc1ccc(/C=N/OC(=O)CS)cc1", "enthalpy_above_the_lowest_of_these_kj_per_mol": 0.0}

## C8H6ClN (±1.9 kJ/mol)

{"isomer": "CC#Cc1cccnc1Cl", "enthalpy_above_the_lowest_of_these_kj_per_mol": 175.2}
{"isomer": "Clc1cccc2cc[nH]c12", "enthalpy_above_the_lowest_of_these_kj_per_mol": 0.0}
{"isomer": "[C-]#[N+]Cc1ccc(Cl)cc1", "enthalpy_above_the_lowest_of_these_kj_per_mol": 139.5}
{"isomer": "C#Cc1ncccc1CCl", "enthalpy_above_the_lowest_of_these_kj_per_mol": 201.4}
{"isomer": "Clc1c[nH]c2ccccc12", "enthalpy_above_the_lowest_of_these_kj_per_mol": 13.4}
{"isomer": "ClC=C=Cc1ccncc1", "enthalpy_above_the_lowest_of_these_kj_per_mol": 199.6}